**Isomers (computed, isolated molecules, 298.15 K)**

C6H10ClNO2 (±0.2 kcal/mol):

isomer: ΔH relative to the lowest isomer listed (kcal/mol)
O=[N+]([O-])[C@H]1CC[C@H](Cl)CC1: 0.0
O=[N+]([O-])[C@H]1CC[C@@H](Cl)CC1: 0.2

C18H30N2O (±0.9 kcal/mol):

O=C(NC1CCCCC1)N1C[C@@H]2CCC[C@H]3CCC[C@]32C1: 0.0
CN(C)[C@@H](N)[C@@H]1CC[C@H]2C[C@@H](Cc3ccoc3)CC[C@@H]2C1: 43.1
C[C@@H]1CC[C@@H](CN(c2ccccc2)C(C)(C)C)[C@H](NO)C1: 61.7

C13H19FN2O5 (±0.3 kcal/mol):

CO[C@@]1(C(C)(C)C[N+](=O)[O-])CN(C)c2c(O)coc2[C@@H]1F: 0.0
CO[C@@]1(C(C)(C)C[N+](=O)[O-])CN(C)c2c(O)coc2[C@H]1F: 1.9

C19H30NOP (±0.3 kcal/mol):

CP(C)[C@@H]1CC[C@@H](/N=C(\c2ccccc2)C(C)(C)C)COC1: 0.0
CP(C)[C@@H]1CC[C@H](/N=C(\c2ccccc2)C(C)(C)C)COC1: 1.0
CP(C)[C@@H]1CC[C@@H](/N=C(/c2ccccc2)C(C)(C)C)COC1: 6.7
CP(C)[C@@H]1CC[C@H](/N=C(/c2ccccc2)C(C)(C)C)COC1: 7.5